**Reaction enthalpies from bond strengths (calculated, isolated molecules, 298.15 K, bond dissociation enthalpies in kJ/mol, machine-learned potential, ±2 kJ/mol)**

NCNC(=O)NCC1CC1 + hydrogen ([H][H]) -> CNC(=O)NCC1CC1 + ammonia (N)
Broken: C-N in NCNC(=O)NCC1CC1 349.7, H-H in hydrogen ([H][H]) 435.4
Formed: C-H in CNC(=O)NCC1CC1 392.1, N-H in ammonia (N) 448.6
ΔH = 785.1 - 840.7 = -55.6 kJ/mol

C=COC(O)C=Cc1ccccc1 + hydrogen ([H][H]) -> water (O) + C=COCC=Cc1ccccc1
Broken: O-C in C=COC(O)C=Cc1ccccc1 335.7, H-H in hydrogen ([H][H]) 435.4
Formed: O-H in water (O) 496.4, C-H in C=COCC=Cc1ccccc1 328.3
ΔH = 771.1 - 824.7 = -53.6 kJ/mol

O=C1CC(CO)CN1[N+](=O)[O-] + chlorine (ClCl) -> hydrogen chloride (Cl) + O=C1C(Cl)C(CO)CN1[N+](=O)[O-]
Broken: H-C in O=C1CC(CO)CN1[N+](=O)[O-] 399.0, Cl-Cl in chlorine (ClCl) 242.0
Formed: H-Cl in hydrogen chloride (Cl) 431.1, C-Cl in O=C1C(Cl)C(CO)CN1[N+](=O)[O-] 319.3
ΔH = 641.0 - 750.4 = -109.4 kJ/mol